Vibrations (calculated, isolated molecules, harmonic)

**COC[C@@H]1C(=O)OC[C@@H]1c1ccc(C#N)cc1, C13H13NO3**

Harmonic vibrations (cm^-1): 34, 45, 60, 72, 113, 124, 131, 151, 177, 227, 246, 268, 293, 325, 369, 401, 408, 476, 503, 549, 554, 595, 624, 652, 669, 717, 756, 788, 814, 855, 860, 867, 944, 963, 979, 996, 1011, 1040, 1042, 1082, 1087, 1135, 1138, 1174, 1177, 1194, 1203, 1219, 1225, 1232, 1240, 1252, 1259, 1305, 1320, 1334, 1347, 1386, 1403, 1433, 1450, 1483, 1500, 1513, 1527, 1528, 1549, 1610, 1660, 1847, 2281, 2998, 3003, 3037, 3052, 3062, 3065, 3105, 3137, 3145, 3188, 3192, 3210, 3211
Zero-point energy: 6.521 eV
Entropy at 298.15 K (vibrations below 60 cm^-1 counted as 60): 522.4 J/(mol K)
Rotational constants (GHz): 0.709, 0.321, 0.262

**COC[C@@H]1C(=O)OC[C@H]1c1ccc(C#N)cc1, C13H13NO3**

Harmonic vibrations (cm^-1): 26, 36, 54, 66, 104, 116, 132, 146, 185, 216, 236, 256, 284, 302, 349, 408, 459, 471, 507, 543, 550, 578, 605, 656, 668, 735, 745, 766, 826, 849, 856, 862, 931, 972, 977, 992, 1039, 1045, 1067, 1075, 1098, 1128, 1144, 1174, 1180, 1191, 1201, 1218, 1223, 1236, 1242, 1257, 1291, 1315, 1328, 1338, 1375, 1381, 1415, 1422, 1457, 1481, 1501, 1508, 1523, 1530, 1550, 1612, 1661, 1855, 2282, 2990, 3004, 3038, 3040, 3057, 3065, 3087, 3140, 3148, 3180, 3186, 3209, 3210
Zero-point energy: 6.519 eV
Entropy at 298.15 K (vibrations below 60 cm^-1 counted as 60): 527.0 J/(mol K)
Rotational constants (GHz): 0.933, 0.241, 0.209

**O=C(O[C@@H]1CC[C@@H]2C[C@H]2NC1)C1CCCCC1, C14H23NO2**

Harmonic vibrations (cm^-1): 25, 38, 51, 69, 117, 153, 180, 204, 232, 249, 268, 297, 322, 339, 355, 380, 412, 420, 440, 462, 482, 509, 532, 713, 725, 745, 761, 787, 800, 803, 821, 847, 854, 864, 908, 911, 918, 938, 940, 945, 974, 1003, 1029, 1040, 1053, 1056, 1058, 1068, 1072, 1095, 1123, 1125, 1130, 1152, 1164, 1180, 1200, 1208, 1220, 1246, 1256, 1282, 1286, 1292, 1297, 1301, 1332, 1338, 1351, 1355, 1369, 1377, 1384, 1388, 1391, 1391, 1395, 1409, 1424, 1456, 1470, 1477, 1489, 1491, 1494, 1499, 1503, 1506, 1512, 1529, 1782, 3017, 3018, 3021, 3025, 3025, 3029, 3040, 3040, 3045, 3059, 3074, 3076, 3077, 3079, 3082, 3088, 3092, 3106, 3112, 3135, 3139, 3234, 3548
Zero-point energy: 9.795 eV
Entropy at 298.15 K (vibrations below 60 cm^-1 counted as 60): 521.8 J/(mol K)
Rotational constants (GHz): 0.902, 0.264, 0.238